**Computed conformers of C=CO[C@H](/C=C/c1ccc(N)cc1)OC(C)=O (gas phase, atoms numbered as in the SMILES, hydrogens last, machine-learned potential, ±0.004 eV)**

conformer	shape	energy above the lowest (eV)
1	C1-C2-O3-C4 0°; C2-O3-C4-C5 -166°; O3-C4-C5-C6 134°; C5-C6-C7-C8 -177°; C9-C10-N11-H26 -157°	0.000
2	C1-C2-O3-C4 -169°; C2-O3-C4-C5 -169°; O3-C4-C5-C6 139°; C5-C6-C7-C8 -170°; C9-C10-N11-H26 -156°	0.048
3	C1-C2-O3-C4 -166°; C2-O3-C4-C5 -162°; O3-C4-C5-C6 -129°; C5-C6-C7-C8 7°; C9-C10-N11-H26 -157°	0.063
4	C1-C2-O3-C4 173°; C2-O3-C4-C5 58°; O3-C4-C5-C6 -132°; C5-C6-C7-C8 173°; C9-C10-N11-H26 -157°	0.080
5	C1-C2-O3-C4 -180°; C2-O3-C4-C5 64°; O3-C4-C5-C6 17°; C5-C6-C7-C8 173°; C9-C10-N11-H26 -26°	0.089